Calculated acidities (gas phase, 298.15 K, ±0.6 kcal/mol):

C=CC(CCO)CC(C=C)C(=C)C:

ion formed                 atom  deprotonation enthalpy (kcal/mol)
C=CC(CC[O-])CC(C=C)C(=C)C  O     370.6

C=CC(CCO)CC(C=C)C(N)=O:

ion formed                  atom  deprotonation enthalpy (kcal/mol)
C=CC(CCO)CC(C=C)C([NH-])=O  N     347.7
C=C[C-](CC(C=C)CCO)C(N)=O   C     349.1

C=CC(CCO)CC(C=C)C1CO1:

ion formed                atom  deprotonation enthalpy (kcal/mol)
C=CC(CC[O-])CC(C=C)C1CO1  O     371.2

C=CC(CCO)CC(C=C)OC:

ion formed             atom  deprotonation enthalpy (kcal/mol)
C=CC(CC[O-])CC(C=C)OC  O     370.8